Computed positions (Å), relaxed molecules. Atoms in the order of the SMILES, hydrogens last

Positions:
N1 0.789 4.780 -0.803
C2 0.566 3.401 -0.787
C3 -0.456 2.837 -1.557
C4 -0.718 1.479 -1.492
C5 0.023 0.631 -0.661
C6 -0.245 -0.812 -0.622
C7 -0.766 -1.548 -1.617
C8 -0.864 -3.004 -1.267
C9 -0.682 -2.989 0.256
C10 0.101 -1.699 0.564
C11 -0.273 -1.152 1.915
C12 0.259 -1.761 3.134
O13 0.743 -0.494 2.678
C14 1.031 1.206 0.118
C15 1.303 2.566 0.053
H16 0.519 5.231 -1.660
H17 1.718 5.048 -0.525
H18 -1.055 3.474 -2.197
H19 -1.526 1.070 -2.084
H20 -1.022 -1.158 -2.593
H21 -0.070 -3.571 -1.761
H22 -1.810 -3.455 -1.570
H23 -1.663 -2.915 0.729
H24 -0.191 -3.878 0.648
H25 1.180 -1.892 0.580
H26 -1.243 -0.667 1.972
H27 -0.316 -1.727 4.051
H28 0.966 -2.575 3.044
H29 1.611 0.590 0.788
H30 2.088 2.986 0.668

Bonds of each atom but hydrogen, with their lengths:
N1: C2 1.397, H16 1.005, H17 1.006
C2: N1 1.397, C3 1.398, C15 1.395
C3: C2 1.398, C4 1.385, H18 1.084
C4: C3 1.385, C5 1.400, H19 1.082
C5: C4 1.400, C6 1.468, C14 1.398
C6: C5 1.468, C7 1.343, C10 1.521
C7: C6 1.343, C8 1.501, H20 1.082
C8: C7 1.501, C9 1.534, H21 1.094, H22 1.091
C9: C8 1.534, C10 1.540, H23 1.092, H24 1.089
C10: C6 1.521, C9 1.540, C11 1.505, H25 1.096
C11: C10 1.505, C12 1.463, O13 1.431, H26 1.086
C12: C11 1.463, O13 1.431, H27 1.083, H28 1.082
O13: C11 1.431, C12 1.431
C14: C5 1.398, C15 1.388, H29 1.079
C15: C2 1.395, C14 1.388, H30 1.082

Double bond: C6=C7
Aromatic bonds: C2:C3, C2:C15, C3:C4, C4:C5, C5:C14, C14:C15

SMILES: Nc1ccc(C2=CCC[C@@H]2[C@H]2CO2)cc1

Positions:
N1 -0.370 -1.380 2.843
C2 0.269 -1.360 1.880
C3 1.056 -1.301 0.650
C4 0.569 -0.259 -0.317
C5 -0.484 0.525 -0.120
C6 -0.931 1.540 -1.117
F7 -0.190 1.481 -2.252
F8 -2.224 1.294 -1.467
H9 2.097 -1.108 0.914
H10 1.033 -2.285 0.178
H11 1.137 -0.174 -1.233
H12 -1.078 0.467 0.783
H13 -0.885 2.562 -0.743

Bonds of each atom but hydrogen, with their lengths:
N1: C2 1.156
C2: N1 1.156, C3 1.461
C3: C2 1.461, C4 1.503, H9 1.091, H10 1.092
C4: C3 1.503, C5 1.328, H11 1.081
C5: C4 1.328, C6 1.491, H12 1.082
C6: C5 1.491, F7 1.357, F8 1.362, H13 1.089
F7: C6 1.357
F8: C6 1.362

Double bond: C4=C5
Triple bond: N1#C2

C4=C5 E: C3 and C6 on opposite sides

SMILES: N#CC/C=C/C(F)F

Positions:
N1 -0.326 1.480 3.142
C2 0.067 1.289 2.073
C3 0.518 1.001 0.712
C4 -0.004 -0.361 0.233
C5 -1.521 -0.422 0.267
O6 -2.009 0.571 -0.624
C7 0.475 -0.641 -1.185
N8 1.966 -0.695 -1.209
O9 2.492 -1.634 -0.629
O10 2.561 0.212 -1.770
H11 0.155 1.789 0.054
H12 1.608 1.026 0.698
H13 0.380 -1.144 0.888
H14 -1.867 -0.241 1.287
H15 -1.851 -1.418 -0.040
H16 -2.953 0.668 -0.495
H17 0.133 -1.616 -1.520
H18 0.177 0.137 -1.878

Bonds of each atom but hydrogen, with their lengths:
N1: C2 1.155
C2: N1 1.155, C3 1.462
C3: C2 1.462, C4 1.535, H11 1.089, H12 1.090
C4: C3 1.535, C5 1.519, C7 1.523, H13 1.091
C5: C4 1.519, O6 1.421, H14 1.092, H15 1.093
O6: C5 1.421, H16 0.958
C7: C4 1.523, N8 1.492, H17 1.086, H18 1.084
N8: C7 1.492, O9 1.223, O10 1.221
O9: N8 1.223
O10: N8 1.221

Double bond: N8=O9
Triple bond: N1#C2

C4 [C@@H]: H13, C5, C7 clockwise seen from C3

SMILES: N#CC[C@@H](CO)C[N+](=O)[O-]